Deprotonation enthalpies, calculated (isolated molecules, 298.15 K, ±0.5 kcal/mol):

O=C(NCS)NCCO

ion formed: atom; deprotonation enthalpy (kcal/mol)
O=C(NC[S-])NCCO: S; 333.0
O=C([N-]CS)NCCO: N; 346.0
O=C([N-]CCO)NCS: N; 346.1

CCC(O)(S)C#N

CCC(O)([S-])C#N: S; 328.6